Calculated acidities (gas phase, 298.15 K, machine-learned potential, ±0.6 kcal/mol)

CS(=O)(=O)c1cccc(C=CCC(N)=O)c1

ion formed	atom	deprotonation enthalpy (kcal/mol)
CS(=O)(=O)c1cccc(C=C[CH-]C(N)=O)c1	C	341.8
CS(=O)(=O)c1cccc(C=CCC([NH-])=O)c1	N	346.2
[CH2-]S(=O)(=O)c1cccc(C=CCC(N)=O)c1	C	353.8

CSCOC(=O)C(N)OC(C)=O

ion formed	atom	deprotonation enthalpy (kcal/mol)
[CH2-]C(=O)OC(N)C(=O)OCSC	C	359.1
CSCOC(=O)[C-](N)OC(C)=O	C	363.1